Computed conformers of FC[C@@H]1N[C@H]1c1ccco1 (gas phase, atoms numbered as in the SMILES, hydrogens last, ±0.1 kcal/mol)

| conformer | shape | energy above the lowest (kcal/mol) |
| --- | --- | --- |
| 1 | F1-C2-C3-N4 156°; N4-C5-C6-C7 -142° | 0.00 |
| 2 | F1-C2-C3-N4 -76°; N4-C5-C6-C7 -4° | 1.61 |
| 3 | F1-C2-C3-N4 -88°; N4-C5-C6-C7 29° | 1.98 |
| 4 | F1-C2-C3-N4 -78°; N4-C5-C6-C7 86° | 2.76 |
| 5 | F1-C2-C3-N4 159°; N4-C5-C6-C7 93° | 3.21 |